Isomers, computed (gas phase, 298.15 K, ±2 kJ/mol):

**C9H12N2O2**

{"isomer": "NC[C@@H](Nc1ccccc1)C(=O)O", "enthalpy_above_the_lowest_of_these_kj_per_mol": 0.0}
{"isomer": "CC[C@@H](Nc1ccncc1)C(=O)O", "enthalpy_above_the_lowest_of_these_kj_per_mol": 0.7}
{"isomer": "CC(=O)N[C@@H]1CC[C@@H](CC#N)C1=O", "enthalpy_above_the_lowest_of_these_kj_per_mol": 11.5}
{"isomer": "CCN[C@@H](C(=O)O)c1ccncc1", "enthalpy_above_the_lowest_of_these_kj_per_mol": 34.5}

**C10H10ClNO**

{"isomer": "C/C(=C\\C(N)=O)c1ccc(Cl)cc1", "enthalpy_above_the_lowest_of_these_kj_per_mol": 0.0}
{"isomer": "NC(=O)C/C=C/c1cccc(Cl)c1", "enthalpy_above_the_lowest_of_these_kj_per_mol": 4.5}
{"isomer": "C[C@@H]1C(=O)N[C@H]1c1ccc(Cl)cc1", "enthalpy_above_the_lowest_of_these_kj_per_mol": 32.7}
{"isomer": "C=C[C@@H](Cl)NC(=O)c1ccccc1", "enthalpy_above_the_lowest_of_these_kj_per_mol": 36.6}
{"isomer": "O=C1N[C@@H](Cc2ccccc2)[C@@H]1Cl", "enthalpy_above_the_lowest_of_these_kj_per_mol": 48.6}
{"isomer": "O=C(Cc1ccccc1)/N=C/CCl", "enthalpy_above_the_lowest_of_these_kj_per_mol": 61.7}
{"isomer": "Nc1ccc(CC(=O)/C=C/Cl)cc1", "enthalpy_above_the_lowest_of_these_kj_per_mol": 70.6}
{"isomer": "O=C(/C=C/c1ccncc1)CCCl", "enthalpy_above_the_lowest_of_these_kj_per_mol": 84.0}
{"isomer": "N#Cc1ccc(COCCCl)cc1", "enthalpy_above_the_lowest_of_these_kj_per_mol": 89.7}
{"isomer": "CC(=O)N1C[C@@H]1c1ccc(Cl)cc1", "enthalpy_above_the_lowest_of_these_kj_per_mol": 98.2}
{"isomer": "CN(C)c1ccc2cc(Cl)oc2c1", "enthalpy_above_the_lowest_of_these_kj_per_mol": 105.6}
{"isomer": "C#C[C@@H](O)c1c(Cl)cccc1CN", "enthalpy_above_the_lowest_of_these_kj_per_mol": 215.5}